Electron affinities of radicals, calculated (gas phase, 298.15 K, ±0.5 kcal/mol):

radical	anion	electron affinity (kcal/mol)
[CH2]C(=O)C1CCC(OC(F)(F)F)C1	[CH2-]C(=O)C1CCC(OC(F)(F)F)C1	51.9
CC(=O)[C]1CCC(OC(F)(F)F)C1	CC(=O)[C-]1CCC(OC(F)(F)F)C1	41.6
O=C[CH]C=CC(=O)CBr	O=C[CH-]C=CC(=O)CBr	65.6
O=CCC=CC(=O)[CH]Br	O=CCC=CC(=O)[CH-]Br	61.3
[CH2]C(=O)CO	[CH2-]C(=O)CO	50.9
CC(=O)[CH]O	CC(=O)[CH-]O	31.5
CC(=O)C[O]	CC(=O)C[O-]	52.6
[C]#CC1CCC(=O)C(C(=O)O)C1	[C-]#CC1CCC(=O)C(C(=O)O)C1	83.2
C#CC1CCC(=O)[C](C(=O)O)C1	C#CC1CCC(=O)[C-](C(=O)O)C1	73.3
C#CC1CCC(=O)C(C([O])=O)C1	C#CC1CCC(=O)C(C(=O)[O-])C1	92.3